Acidities (calculated, isolated molecules, 298.15 K, ±1.9 kJ/mol):

C=CC=NC(=O)CBr:

ion formed	atom	deprotonation enthalpy (kJ/mol)
C=CC=NC(=O)[CH-]Br	C	1460.7

C=CCC(=O)N=C:

ion formed	atom	deprotonation enthalpy (kJ/mol)
C=C[CH-]C(=O)N=C	C	1450.8

C=CCC(=O)N=CBr:

ion formed	atom	deprotonation enthalpy (kJ/mol)
C=C[CH-]C(=O)N=CBr	C	1425.3

C=CCC=NC(C)=O:

ion formed	atom	deprotonation enthalpy (kJ/mol)
C=CCC=NC([CH2-])=O	C	1519.2

C=CCCC(=O)N=C:

ion formed	atom	deprotonation enthalpy (kJ/mol)
C=CC[CH-]C(=O)N=C	C	1494.7

C=NC(=O)CBr:

ion formed	atom	deprotonation enthalpy (kJ/mol)
C=NC(=O)[CH-]Br	C	1463.2

C=NC(=O)CC#CC:

ion formed	atom	deprotonation enthalpy (kJ/mol)
C=NC(=O)[CH-]C#CC	C	1455.9

C=NC(=O)CC(=C)C:

ion formed	atom	deprotonation enthalpy (kJ/mol)
C=NC(=O)[CH-]C(=C)C	C	1458.1

C=NC(=O)CC(=O)O:

ion formed	atom	deprotonation enthalpy (kJ/mol)
C=NC(=O)[CH-]C(=O)O	C	1369.8
C=NC(=O)CC(=O)[O-]	O	1390.7

C=NC(=O)CC(F)F:

ion formed	atom	deprotonation enthalpy (kJ/mol)
C=NC(=O)[CH-]C(F)F	C	1444.6

C=NC(=O)CC1CCC1:

ion formed	atom	deprotonation enthalpy (kJ/mol)
C=NC(=O)[CH-]C1CCC1	C	1495.9

C=NC(=O)CC1CO1:

ion formed	atom	deprotonation enthalpy (kJ/mol)
C=NC(=O)[CH-]C1CO1	C	1470.6